Geometry (calculated, isolated molecules, Å, at the energy minimum)

17
C5H10OS
H -0.23 -1.06 -1.57
C 0.62 0.10 1.31
S 0.41 1.26 -1.54
C 1.85 0.53 -0.70
O 1.53 -0.37 0.32
C -0.72 -0.59 1.13
H 1.05 -0.18 2.28
H 2.43 1.38 -0.34
H 2.44 -0.04 -1.41
H -0.53 -1.66 1.05
H -1.91 0.88 0.09
C -1.53 -0.12 -0.08
H -1.46 0.02 -2.23
C -0.76 -0.12 -1.41
H -1.32 -0.44 2.03
H 0.53 1.18 1.27
H -2.40 -0.78 -0.19

Structure: C1CCSCOC1

22
C6H10N2O3S
C 1.60 -0.17 -1.21
C -1.43 2.36 -0.60
H -0.58 3.48 -2.38
C -1.98 1.61 0.53
H 1.86 -2.48 1.46
S 0.66 -1.62 -0.85
C -0.32 -0.04 1.15
H -0.62 -2.18 0.96
O 1.53 -2.75 -0.95
H -1.69 2.08 1.46
C 0.20 -1.46 0.91
O 0.32 0.75 1.81
H -3.07 1.60 0.47
C -0.97 2.95 -1.55
H -1.82 -0.39 -0.16
O -0.56 -1.57 -1.60
H 0.96 0.71 -1.17
N 1.25 -1.76 1.82
H 1.99 -0.31 -2.22
H 2.42 -0.10 -0.50
H 1.76 -0.92 2.06
N -1.51 0.23 0.57

Structure: C#CCNC(=O)[C@H](N)S(C)(=O)=O

22
C10H9BO2
H -0.78 -0.65 -1.17
H 0.22 5.22 0.18
C -0.73 -3.29 -1.03
H 1.80 -2.34 2.69
H -0.94 1.45 -1.30
B -0.39 3.57 -0.62
O 0.30 4.27 0.32
O -1.07 4.29 -1.57
C 1.11 -0.60 1.64
C 0.29 1.35 0.39
C -0.10 -2.38 -0.12
C 0.63 -2.86 0.97
H 0.72 -3.93 1.12
H 1.59 0.09 2.32
H 0.84 1.94 1.12
C 0.39 -0.10 0.56
C -1.25 -4.06 -1.79
C 1.23 -1.97 1.85
C -0.39 2.02 -0.56
C -0.22 -1.01 -0.32
H -1.53 3.73 -2.20
H -1.72 -4.74 -2.47

Structure: C#Cc1cccc(/C=C/B(O)O)c1